Conformers of CC(C)(C)[C@@H]([C@@H](F)Cc1cncs1)[Si](C)(C)C, calculated (isolated molecules, atoms numbered as in the SMILES, hydrogens last, machine-learned potential, ±0.1 kcal/mol)

| conformer | shape | ΔE (kcal/mol) |
| --- | --- | --- |
| 1 | C1-C2-C5-C6 -53°; C2-C5-C6-F7 98°; C5-C6-C8-C9 70°; C6-C8-C9-C10 -105°; C2-C5-Si14-C15 -170° | 0.00 |
| 2 | C1-C2-C5-C6 -175°; C2-C5-C6-F7 99°; C5-C6-C8-C9 71°; C6-C8-C9-C10 80°; C2-C5-Si14-C15 75° | 0.50 |
| 3 | C1-C2-C5-C6 68°; C2-C5-C6-F7 98°; C5-C6-C8-C9 -180°; C6-C8-C9-C10 103°; C2-C5-Si14-C15 75° | 1.30 |
| 4 | C1-C2-C5-C6 42°; C2-C5-C6-F7 147°; C5-C6-C8-C9 -56°; C6-C8-C9-C10 104°; C2-C5-Si14-C15 -79° | 2.31 |